Calculated geometry of ON[C@]1(C(F)(F)F)C[C@H]2[C@H](/C(Cl)=C\c3cnsn3)CC[C@@H]21, C12H13ClF3N3OS (gas phase, Å, at the energy minimum):

Rotational constants (GHz): 0.416, 0.134, 0.114

34
C12H13ClF3N3OS
C -2.031 1.250 -0.783
H -2.509 3.162 -0.381
C 1.403 -0.801 1.659
C 2.453 -2.907 0.769
C -2.746 1.264 -2.124
S 2.974 -4.013 -1.281
O -3.865 2.048 0.466
C 2.987 -4.194 1.079
H 2.297 -2.278 2.815
N -2.490 2.282 0.124
H 1.085 2.707 -1.426
H -1.856 -0.934 -0.808
C -0.473 1.254 -0.843
F -4.024 0.904 -2.033
H 1.088 -0.876 -0.406
F -2.711 2.494 -2.666
H 0.390 2.944 0.186
H -2.637 -0.352 0.690
C 0.674 2.199 -0.556
H 2.149 1.588 0.963
H 2.506 0.961 -0.639
C -1.895 -0.134 -0.072
N 2.399 -2.687 -0.542
H 3.126 -4.589 2.074
Cl 1.084 0.105 3.113
H -3.841 2.050 1.426
H -0.648 0.998 1.242
C 1.700 1.179 0.059
C -0.496 0.358 0.372
F -2.167 0.434 -3.003
C 2.044 -1.970 1.809
N 3.317 -4.916 0.026
C 0.929 -0.163 0.398
H -0.215 0.634 -1.705